# Computed heats of reaction (isolated molecules, 298.15 K, ±2 to 5 kJ/mol)

reaction: type | reaction enthalpy (kJ/mol)
CSCOC(=O)c1cccc(C(=O)O)c1 + methane (C) = CSCOC=O + Cc1cccc(C(=O)O)c1: exchange of groups with methane | 42.9
CSCOC(=O)c1cccc(C(=O)O)c1 + chlorine (ClCl) = CSCOC(=O)c1cc(Cl)cc(C(=O)O)c1 + hydrogen chloride (Cl): chlorination of the aromatic ring | -115.7
CSCOC(=O)c1cccc(C(=O)O)c1 + methanol (CO) = COC(=O)c1cccc(C(=O)OCSC)c1 + water (O): esterification with methanol | -22.0
CSCOC(=O)c1cccc(C(=O)O)c1 + chlorine (ClCl) = CSC(Cl)OC(=O)c1cccc(C(=O)O)c1 + hydrogen chloride (Cl): chlorination of a saturated carbon | -116.0
CSCOC(=O)c1cccc(C(=O)O)c1 + water (O) = CSCO + O=C(O)c1cccc(C(=O)O)c1: hydrolysis of the C(=O)-O bond | 9.0
CSCOC(=O)c1cccc(C(=O)O)c1 + chlorine (ClCl) = O=C(O)c1cccc(C(=O)OCSCCl)c1 + hydrogen chloride (Cl): chlorination of a saturated carbon | -110.9
CSCOC(=O)c1cccc(C(=O)O)c1 + hydrogen peroxide (OO) = CS(=O)COC(=O)c1cccc(C(=O)O)c1 + water (O): oxidation of the sulfur atom with hydrogen peroxide | -204.9
CSCOC(=O)c1cccc(C(=O)O)c1 + nitric acid (O[N+](=O)[O-]) = CSCOC(=O)c1ccc([N+](=O)[O-])c(C(=O)O)c1 + water (O): nitration of the aromatic ring with nitric acid | -89.5
Oc1cncc(F)c1 + chlorine (ClCl) = Oc1cnc(Cl)c(F)c1 + hydrogen chloride (Cl): chlorination of the aromatic ring | -117.4
Oc1cncc(F)c1 + nitric acid (O[N+](=O)[O-]) = O=[N+]([O-])c1c(O)cncc1F + water (O): nitration of the aromatic ring with nitric acid | -97.7
Oc1cncc(F)c1 + nitric acid (O[N+](=O)[O-]) = O=[N+]([O-])c1ncc(O)cc1F + water (O): nitration of the aromatic ring with nitric acid | -96.0
Oc1cncc(F)c1 + chlorine (ClCl) = Oc1cncc(F)c1Cl + hydrogen chloride (Cl): chlorination of the aromatic ring | -114.0
CC(C)(C)c1cccc(S(=O)(=O)NCC2CC2)c1 + chlorine (ClCl) = CC(C)(C)c1cccc(S(=O)(=O)NCC2CC2)c1Cl + hydrogen chloride (Cl): chlorination of the aromatic ring | -97.3
CC(C)(C)c1cccc(S(=O)(=O)NCC2CC2)c1 + hydrogen ([H][H]) = CC(C)CNS(=O)(=O)c1cccc(C(C)(C)C)c1: opening of the three-membered ring with hydrogen | -161.4
CC(C)(C)c1cccc(S(=O)(=O)NCC2CC2)c1 + chlorine (ClCl) = CC(C)(C)c1cccc(S(=O)(=O)NCC2CC2Cl)c1 + hydrogen chloride (Cl): chlorination of a saturated carbon | -118.2
CC(C)(C)c1cccc(S(=O)(=O)NCC2CC2)c1 + nitric acid (O[N+](=O)[O-]) = CC(C)(C)c1cc(S(=O)(=O)NCC2CC2)ccc1[N+](=O)[O-] + water (O): nitration of the aromatic ring with nitric acid | -97.6
CC(C)(C)c1cccc(S(=O)(=O)NCC2CC2)c1 + methane (C) = ethane (CC) + CC(C)c1cccc(S(=O)(=O)NCC2CC2)c1: exchange of groups with methane | 11.8
CC(C)(C)c1cccc(S(=O)(=O)NCC2CC2)c1 + chlorine (ClCl) = CC(C)(C)c1cccc(S(=O)(=O)NC(Cl)C2CC2)c1 + hydrogen chloride (Cl): chlorination of a saturated carbon | -135.1
CC(C)(C)c1cccc(S(=O)(=O)NCC2CC2)c1 + hydrogen ([H][H]) = CCCCNS(=O)(=O)c1cccc(C(C)(C)C)c1: opening of the three-membered ring with hydrogen | -153.2
CC(C)(C)c1cccc(S(=O)(=O)NCC2CC2)c1 + nitric acid (O[N+](=O)[O-]) = CC(C)(C)c1cc([N+](=O)[O-])cc(S(=O)(=O)NCC2CC2)c1 + water (O): nitration of the aromatic ring with nitric acid | -123.5
CC(=O)Oc1cccc(C(=O)CC(F)(F)F)c1 + methane (C) = CC(=O)Oc1cccc(C=O)c1 + CCC(F)(F)F: exchange of groups with methane | 12.9
CC(=O)Oc1cccc(C(=O)CC(F)(F)F)c1 + water (O) = CC(=O)Oc1cccc(C(O)(O)CC(F)(F)F)c1: hydration of the carbonyl group | -21.4
CC(=O)Oc1cccc(C(=O)CC(F)(F)F)c1 + methylamine (CN) = CN=C(CC(F)(F)F)c1cccc(OC(C)=O)c1 + water (O): imine formation with methylamine | -5.2
CC(=O)Oc1cccc(C(=O)CC(F)(F)F)c1 + methane (C) = CC(=O)Oc1cccc(C)c1 + O=CCC(F)(F)F: exchange of groups with methane | 39.6
CC(=O)Oc1cccc(C(=O)CC(F)(F)F)c1 + hydroxylamine (NO) = CC(=O)Oc1cccc(C(CC(F)(F)F)=NO)c1 + water (O): oxime formation | -46.2
CC(=O)Oc1cccc(C(=O)CC(F)(F)F)c1 + chlorine (ClCl) = CC(=O)Oc1cccc(C(=O)C(Cl)C(F)(F)F)c1 + hydrogen chloride (Cl): chlorination of a saturated carbon | -91.8
CC(=O)Oc1cccc(C(=O)CC(F)(F)F)c1 + nitric acid (O[N+](=O)[O-]) = CC(=O)Oc1cccc(C(=O)CC(F)(F)F)c1[N+](=O)[O-] + water (O): nitration of the aromatic ring with nitric acid | -89.2
CC(=O)Oc1cccc(C(=O)CC(F)(F)F)c1 + water (O) = acetic acid (CC(=O)O) + O=C(CC(F)(F)F)c1cccc(O)c1: hydrolysis of the C(=O)-O bond | -11.9
FC(F)(F)Oc1ccnc(S)c1 + nitric acid (O[N+](=O)[O-]) = O=[N+]([O-])c1c(OC(F)(F)F)ccnc1S + water (O): nitration of the aromatic ring with nitric acid | -77.4
FC(F)(F)Oc1ccnc(S)c1 + chlorine (ClCl) = FC(F)(F)Oc1cc(S)nc(Cl)c1 + hydrogen chloride (Cl): chlorination of the aromatic ring | -124.1
FC(F)(F)Oc1ccnc(S)c1 + nitric acid (O[N+](=O)[O-]) = O=[N+]([O-])c1cc(OC(F)(F)F)cc(S)n1 + water (O): nitration of the aromatic ring with nitric acid | -111.9
FC(F)(F)Oc1ccnc(S)c1 + chlorine (ClCl) = FC(F)(F)Oc1cc(S)ncc1Cl + hydrogen chloride (Cl): chlorination of the aromatic ring | -106.0
C#CC1CCN(c2ccccc2)C(=O)C1 + chlorine (ClCl) = C#CC1CCN(c2cccc(Cl)c2)C(=O)C1 + hydrogen chloride (Cl): chlorination of the aromatic ring | -123.4
C#CC1CCN(c2ccccc2)C(=O)C1 + hydrogen ([H][H]) = C=CC1CCN(c2ccccc2)C(=O)C1: hydrogenation of the C#C bond to C=C | -171.1
C#CC1CCN(c2ccccc2)C(=O)C1 + nitric acid (O[N+](=O)[O-]) = C#CC1CCN(c2cccc([N+](=O)[O-])c2)C(=O)C1 + water (O): nitration of the aromatic ring with nitric acid | -130.1
C#CC1CCN(c2ccccc2)C(=O)C1 + chlorine (ClCl) = C#CC1CC(=O)N(c2ccccc2)CC1Cl + hydrogen chloride (Cl): chlorination of a saturated carbon | -122.9
C#CC1CCN(c2ccccc2)C(=O)C1 + chlorine (ClCl) = C#CC1(Cl)CCN(c2ccccc2)C(=O)C1 + hydrogen chloride (Cl): chlorination of a saturated carbon | -120.1
C#CC1CCN(c2ccccc2)C(=O)C1 + methane (C) = acetylene (C#C) + CC1CCN(c2ccccc2)C(=O)C1: exchange of groups with methane | 23.2
C#CC1CCN(c2ccccc2)C(=O)C1 + nitric acid (O[N+](=O)[O-]) = C#CC1CCN(c2ccccc2[N+](=O)[O-])C(=O)C1 + water (O): nitration of the aromatic ring with nitric acid | -117.4
C#CC1CCN(c2ccccc2)C(=O)C1 + chlorine (ClCl) = C#CC1CCN(c2ccccc2Cl)C(=O)C1 + hydrogen chloride (Cl): chlorination of the aromatic ring | -123.4
NCCC(O)C(O)S + chlorine (ClCl) = NCCC(O)(Cl)C(O)S + hydrogen chloride (Cl): chlorination of a saturated carbon | -141.9
NCCC(O)C(O)S + methane (C) = CC(O)S + NCCCO: exchange of groups with methane | 33.9
NCCC(O)C(O)S = NCCC(O)C(=O)S + hydrogen ([H][H]): loss of hydrogen from the alcohol | 59.9
NCCC(O)C(O)S + methane (C) = CCCN + OCC(O)S: exchange of groups with methane | 40.8
NCCC(O)C(O)S + chlorine (ClCl) = NCCC(O)C(O)(S)Cl + hydrogen chloride (Cl): chlorination of a saturated carbon | -127.7
NCCC(O)C(O)S = NCCC(O)=CS + water (O): loss of water | 25.0
NCCC(O)C(O)S = NCCC(=O)C(O)S + hydrogen ([H][H]): loss of hydrogen from the alcohol | 73.7
NCCC(O)C(O)S = NCCC=C(O)S + water (O): loss of water | 35.5
CC(C)(C)CC(=O)c1cccc(CN)c1 + nitric acid (O[N+](=O)[O-]) = CC(C)(C)CC(=O)c1ccc([N+](=O)[O-])c(CN)c1 + water (O): nitration of the aromatic ring with nitric acid | -116.0
CC(C)(C)CC(=O)c1cccc(CN)c1 + methylamine (CN) = CN=C(CC(C)(C)C)c1cccc(CN)c1 + water (O): imine formation with methylamine | 3.1
CC(C)(C)CC(=O)c1cccc(CN)c1 + methane (C) = CC(=O)c1cccc(CN)c1 + neopentane (CC(C)(C)C): exchange of groups with methane | 3.3
CC(C)(C)CC(=O)c1cccc(CN)c1 + chlorine (ClCl) = CC(C)(CCl)CC(=O)c1cccc(CN)c1 + hydrogen chloride (Cl): chlorination of a saturated carbon | -125.6
CC(C)(C)CC(=O)c1cccc(CN)c1 + hydroxylamine (NO) = CC(C)(C)CC(=NO)c1cccc(CN)c1 + water (O): oxime formation | -43.2
CC(C)(C)CC(=O)c1cccc(CN)c1 + hydrogen cyanide (C#N) = CC(C)(C)CC(O)(C#N)c1cccc(CN)c1: addition of hydrogen cyanide to the carbonyl group | -27.2
CC(C)(C)CC(=O)c1cccc(CN)c1 + nitric acid (O[N+](=O)[O-]) = CC(C)(C)CC(=O)c1cccc(CN)c1[N+](=O)[O-] + water (O): nitration of the aromatic ring with nitric acid | -104.3
CC(C)(C)CC(=O)c1cccc(CN)c1 + chlorine (ClCl) = CC(C)(C)CC(=O)c1ccc(Cl)c(CN)c1 + hydrogen chloride (Cl): chlorination of the aromatic ring | -125.2
CCC=CCC(=O)OC + chlorine (ClCl) = CCC=CC(Cl)C(=O)OC + hydrogen chloride (Cl): chlorination of a saturated carbon | -109.7
CCC=CCC(=O)OC + water (O) = CCC=CCC(=O)O + methanol (CO): hydrolysis of the C(=O)-O bond | 20.2
CCC=CCC(=O)OC + hydrogen chloride (Cl) = CCCC(Cl)CC(=O)OC: addition of hydrogen chloride to the C=C bond | -65.8
CCC=CCC(=O)OC + methane (C) = CC=CCC + methyl acetate (COC(C)=O): exchange of groups with methane | 6.9
CCC=CCC(=O)OC + water (O) = CCCC(O)CC(=O)OC: addition of water to the C=C bond | -55.8
CCC=CCC(=O)OC + 1,3-butadiene (C=CC=C) = CCC1CC=CCC1CC(=O)OC: Diels-Alder reaction with 1,3-butadiene | -162.6
CCC=CCC(=O)OC + methane (C) = 1-butene (C=CCC) + CCC(=O)OC: exchange of groups with methane | 16.4
CCC=CCC(=O)OC + hydrogen bromide (Br) = CCCC(Br)CC(=O)OC: addition of hydrogen bromide to the C=C bond | -74.7